**Computed proton affinities (isolated molecules, 298.15 K, ±1.9 kJ/mol)**

CC(C)c1cnn(C)n1

ion formed,atom,proton affinity (kJ/mol)
CC(C)c1cnn(C)[nH+]1,N,884.7
CC(C)c1c[nH+]n(C)n1,N,878.1

CC(C)c1cnncn1

ion formed,atom,proton affinity (kJ/mol)
CC(C)c1cn[nH+]cn1,N,900.2
CC(C)c1c[nH+]ncn1,N,885.3
CC(C)c1cnnc[nH+]1,N,860.6

CC(C)c1cnnnc1

ion formed,atom,proton affinity (kJ/mol)
CC(C)c1cn[nH+]nc1,N,908.8
CC(C)c1cnn[nH+]c1,N,888.4

CC(C)c1cnno1

ion formed,atom,proton affinity (kJ/mol)
CC(C)c1c[nH+]no1,N,833.3
CC(C)c1cn[nH+]o1,N,808.1

CC(C)c1cnoc1

ion formed,atom,proton affinity (kJ/mol)
CC(C)c1c[nH+]oc1,N,869.3

CC(C)c1cnsn1

ion formed,atom,proton affinity (kJ/mol)
CC(C)c1cns[nH+]1,N,858.5
CC(C)c1c[nH+]sn1,N,850.8

CC(C)c1csnn1

ion formed,atom,proton affinity (kJ/mol)
CC(C)c1csn[nH+]1,N,890.6
CC(C)c1cs[nH+]n1,N,863.0

CC(C)c1ncc(F)s1

ion formed,atom,proton affinity (kJ/mol)
CC(C)c1[nH+]cc(F)s1,N,911.0

CC(C)c1ncn[nH]1

ion formed,atom,proton affinity (kJ/mol)
CC(C)c1[nH]nc[nH+]1,N,923.9
CC(C)c1nc[nH+][nH]1,N,877.8

CC(C)c1ncno1

ion formed,atom,proton affinity (kJ/mol)
CC(C)c1[nH+]cno1,N,862.2
CC(C)c1nc[nH+]o1,N,831.6

CC(C)c1ncns1

ion formed,atom,proton affinity (kJ/mol)
CC(C)c1[nH+]cns1,N,890.2
CC(C)c1nc[nH+]s1,N,868.3

CC(C)c1ncon1

ion formed,atom,proton affinity (kJ/mol)
CC(C)c1noc[nH+]1,N,848.3
CC(C)c1nco[nH+]1,N,833.9